# Calculated vibrations (gas phase, harmonic)

## C1C[C@@H]2CCNCN[C@@]23CNC[C@H]3C1, C11H21N3

Harmonic vibrations (cm^-1): 84, 100, 134, 168, 232, 244, 268, 289, 308, 352, 383, 391, 424, 447, 478, 513, 547, 571, 631, 672, 718, 764, 796, 804, 832, 843, 865, 886, 914, 923, 935, 971, 978, 998, 1010, 1030, 1042, 1062, 1084, 1099, 1101, 1116, 1142, 1148, 1169, 1179, 1198, 1202, 1217, 1240, 1251, 1283, 1283, 1299, 1302, 1324, 1333, 1342, 1364, 1370, 1375, 1381, 1389, 1394, 1397, 1404, 1414, 1443, 1475, 1482, 1491, 1494, 1497, 1503, 1506, 1519, 1522, 1544, 2991, 3007, 3010, 3015, 3020, 3022, 3025, 3027, 3037, 3058, 3062, 3070, 3074, 3076, 3077, 3082, 3084, 3085, 3515, 3545, 3583
Zero-point energy: 203.5 kcal/mol
Entropy at 298.15 K (vibrations below 60 cm^-1 counted as 60): 440.8 J/(mol K)
Rotational constants (GHz): 1.043, 0.668, 0.486

## C1C[C@@H]2CCNCN[C@]23CNC[C@H]3C1, C11H21N3

Harmonic vibrations (cm^-1): 105, 125, 175, 199, 214, 233, 259, 270, 326, 342, 392, 407, 424, 457, 507, 522, 558, 590, 600, 627, 719, 766, 770, 784, 812, 849, 882, 897, 904, 934, 949, 964, 980, 1004, 1035, 1046, 1056, 1074, 1084, 1090, 1128, 1137, 1150, 1154, 1172, 1178, 1194, 1208, 1222, 1228, 1248, 1275, 1282, 1291, 1309, 1323, 1341, 1352, 1356, 1363, 1370, 1374, 1380, 1401, 1418, 1430, 1437, 1441, 1475, 1489, 1492, 1500, 1506, 1511, 1516, 1517, 1526, 1544, 2936, 2984, 3006, 3009, 3015, 3021, 3031, 3034, 3040, 3051, 3068, 3074, 3075, 3080, 3085, 3092, 3100, 3132, 3521, 3547, 3574
Zero-point energy: 203.9 kcal/mol
Entropy at 298.15 K (vibrations below 60 cm^-1 counted as 60): 434.4 J/(mol K)
Rotational constants (GHz): 0.968, 0.701, 0.531

## C1C[C@@H]2CCNCN[C@@H]2C1, C8H16N2

Harmonic vibrations (cm^-1): 38, 150, 230, 259, 305, 322, 380, 412, 420, 527, 549, 595, 709, 728, 800, 810, 826, 876, 897, 919, 933, 960, 982, 1012, 1026, 1042, 1057, 1081, 1097, 1117, 1178, 1199, 1204, 1215, 1252, 1263, 1285, 1294, 1320, 1340, 1346, 1353, 1364, 1369, 1374, 1390, 1401, 1420, 1469, 1475, 1486, 1493, 1496, 1502, 1514, 1519, 2956, 2971, 3017, 3019, 3031, 3038, 3045, 3051, 3070, 3077, 3086, 3086, 3091, 3110, 3514, 3527
Zero-point energy: 151.9 kcal/mol
Entropy at 298.15 K (vibrations below 60 cm^-1 counted as 60): 380.5 J/(mol K)
Rotational constants (GHz): 2.386, 1.113, 0.857

## C1C[C@@H]2CCNCS[C@H]2C1, C8H15NS

Harmonic vibrations (cm^-1): 50, 90, 143, 213, 236, 287, 336, 355, 371, 442, 495, 522, 618, 662, 737, 753, 791, 841, 877, 901, 920, 944, 967, 983, 1021, 1037, 1048, 1094, 1119, 1147, 1162, 1180, 1192, 1228, 1264, 1272, 1277, 1296, 1307, 1326, 1328, 1338, 1344, 1357, 1374, 1397, 1409, 1472, 1478, 1492, 1493, 1499, 1509, 1520, 3002, 3009, 3024, 3025, 3039, 3052, 3053, 3055, 3067, 3082, 3090, 3104, 3111, 3119, 3537
Zero-point energy: 141.4 kcal/mol
Entropy at 298.15 K (vibrations below 60 cm^-1 counted as 60): 402.7 J/(mol K)
Rotational constants (GHz): 1.766, 0.987, 0.686

## C1C[C@@H]2CCO[C@@]2(CO[C@H]2C[C@@H]3CCN[C@H]3N2)C1, C14H24N2O2

Harmonic vibrations (cm^-1): 14, 27, 58, 92, 116, 134, 144, 175, 204, 233, 248, 289, 303, 349, 355, 380, 442, 472, 514, 534, 561, 606, 608, 630, 659, 687, 712, 762, 786, 800, 845, 847, 855, 882, 893, 906, 917, 927, 933, 950, 964, 967, 992, 994, 1009, 1019, 1024, 1044, 1053, 1065, 1100, 1100, 1132, 1154, 1159, 1166, 1171, 1188, 1194, 1202, 1208, 1222, 1229, 1232, 1257, 1258, 1268, 1276, 1292, 1297, 1302, 1305, 1309, 1330, 1333, 1345, 1349, 1367, 1369, 1377, 1382, 1400, 1416, 1432, 1434, 1450, 1468, 1483, 1491, 1498, 1501, 1502, 1514, 1519, 1525, 1533, 2942, 2987, 2990, 3005, 3018, 3046, 3054, 3056, 3060, 3060, 3067, 3069, 3070, 3073, 3092, 3107, 3109, 3118, 3122, 3125, 3132, 3134, 3490, 3572
Zero-point energy: 238.0 kcal/mol
Entropy at 298.15 K (vibrations below 60 cm^-1 counted as 60): 525.4 J/(mol K)
Rotational constants (GHz): 0.817, 0.244, 0.236

## C1C[C@@H]2CCO[C@]2(CO[C@@H]2C[C@@H]3CCN[C@@H]3N2)C1, C14H24N2O2

Harmonic vibrations (cm^-1): 17, 28, 49, 65, 82, 99, 156, 185, 211, 250, 264, 285, 296, 359, 404, 429, 449, 470, 533, 544, 556, 567, 589, 618, 633, 694, 706, 757, 798, 830, 840, 875, 881, 886, 893, 920, 927, 936, 940, 958, 972, 985, 1003, 1015, 1015, 1017, 1031, 1062, 1064, 1070, 1079, 1099, 1119, 1131, 1146, 1149, 1162, 1173, 1180, 1202, 1207, 1220, 1225, 1231, 1243, 1253, 1256, 1276, 1289, 1300, 1310, 1319, 1323, 1326, 1330, 1344, 1350, 1359, 1360, 1370, 1384, 1388, 1390, 1408, 1434, 1448, 1476, 1483, 1491, 1492, 1495, 1495, 1509, 1517, 1528, 1528, 2937, 2981, 2984, 2995, 3023, 3037, 3040, 3045, 3055, 3056, 3058, 3063, 3080, 3091, 3098, 3098, 3103, 3108, 3113, 3117, 3118, 3126, 3543, 3556
Zero-point energy: 237.9 kcal/mol
Entropy at 298.15 K (vibrations below 60 cm^-1 counted as 60): 530.9 J/(mol K)
Rotational constants (GHz): 0.937, 0.202, 0.196